**Enthalpies of isomers (computed, isolated molecules, 298.15 K, ±1 kJ/mol)**

**C9H7N9**

isomer: ΔH relative to the lowest isomer listed (kJ/mol)
Nc1cnc2nccc(/N=C\n3cnnn3)c2n1: 12
Nc1cnc2nccc(/N=C/n3cnnn3)c2n1: 0

**C10H17NO3**

COC(=O)[C@H]1C[C@H]1C[C@H]1N[C@H](C)CO1: 5
COC(=O)[C@H]1C[C@@H]1C[C@H]1N[C@H](C)CO1: 1
COC(=O)[C@H]1C[C@H]1C[C@@H]1N[C@H](C)CO1: 0
COC(=O)[C@H]1C[C@@H]1C[C@H]1N[C@@H](C)CO1: 0

**C6H9N**

C#C[C@H]1N[C@H]1CC: 2
C#C[C@H]1N[C@@H]1CC: 0

**C8H11NO3**

COCCOC(=O)/C=C\CC#N: 5
COCCOC(=O)/C=C/CC#N: 0